# Computed conformers (gas phase, atoms numbered as in the SMILES, hydrogens last, from a machine-learned potential, ±0.1 kcal/mol)

## C=CO[C@H](/C=C/P(C)C)NC(C)=O

conformer: shape, relative energy (kcal/mol)
- 1: C1-C2-O3-C4 1°; C2-O3-C4-C5 -163°; O3-C4-C5-C6 2°; C5-C6-P7-C8 -129°; O3-C4-N10-C11 -122°, 0.00
- 2: C1-C2-O3-C4 -166°; C2-O3-C4-C5 -169°; O3-C4-C5-C6 1°; C5-C6-P7-C8 132°; O3-C4-N10-C11 -99°, 0.38
- 3: C1-C2-O3-C4 -169°; C2-O3-C4-C5 -167°; O3-C4-C5-C6 -144°; C5-C6-P7-C8 -19°; O3-C4-N10-C11 -99°, 0.60
- 4: C1-C2-O3-C4 10°; C2-O3-C4-C5 -84°; O3-C4-C5-C6 -5°; C5-C6-P7-C8 -126°; O3-C4-N10-C11 -84°, 1.14
- 5: C1-C2-O3-C4 9°; C2-O3-C4-C5 -83°; O3-C4-C5-C6 -6°; C5-C6-P7-C8 -129°; O3-C4-N10-C11 -71°, 2.08

## C=CO[C@H](/C=C/P(C)C)Oc1ccccc1

- 1: C1-C2-O3-C4 -179°; C2-O3-C4-C5 62°; O3-C4-C5-C6 -133°; C5-C6-P7-C8 -127°; O3-C4-O10-C11 -74°, 0.00
- 2: C1-C2-O3-C4 -176°; C2-O3-C4-C5 62°; O3-C4-C5-C6 -130°; C5-C6-P7-C8 138°; O3-C4-O10-C11 -74°, 0.02
- 3: C1-C2-O3-C4 -174°; C2-O3-C4-C5 68°; O3-C4-C5-C6 15°; C5-C6-P7-C8 -132°; O3-C4-O10-C11 -74°, 0.03
- 4: C1-C2-O3-C4 -4°; C2-O3-C4-C5 -166°; O3-C4-C5-C6 -128°; C5-C6-P7-C8 -21°; O3-C4-O10-C11 -142°, 0.07
- 5: C1-C2-O3-C4 13°; C2-O3-C4-C5 -89°; O3-C4-C5-C6 3°; C5-C6-P7-C8 128°; O3-C4-O10-C11 -74°, 0.49

## C=CO[C@H](/C=C\P(C)C)S(C)(=O)=O

- 1: C1-C2-O3-C4 -1°; C2-O3-C4-C5 -82°; O3-C4-C5-C6 143°; C5-C6-P7-C8 108°; O3-C4-S10-C11 -53°, 0.00
- 2: C1-C2-O3-C4 171°; C2-O3-C4-C5 -78°; O3-C4-C5-C6 140°; C5-C6-P7-C8 -152°; O3-C4-S10-C11 -53°, 1.78

## C=CO[C@H](/C=C/P(C)C)[S@@](C)=O

- 1: C1-C2-O3-C4 4°; C2-O3-C4-C5 -78°; O3-C4-C5-C6 165°; C5-C6-P7-C8 -20°; O3-C4-S10-C11 66°, 0.00
- 2: C1-C2-O3-C4 10°; C2-O3-C4-C5 -87°; O3-C4-C5-C6 1°; C5-C6-P7-C8 129°; O3-C4-S10-C11 63°, 0.40
- 3: C1-C2-O3-C4 -166°; C2-O3-C4-C5 -161°; O3-C4-C5-C6 4°; C5-C6-P7-C8 -128°; O3-C4-S10-C11 65°, 0.99
- 4: C1-C2-O3-C4 -7°; C2-O3-C4-C5 -156°; O3-C4-C5-C6 1°; C5-C6-P7-C8 172°; O3-C4-S10-C11 63°, 1.72
- 5: C1-C2-O3-C4 170°; C2-O3-C4-C5 -75°; O3-C4-C5-C6 163°; C5-C6-P7-C8 -124°; O3-C4-S10-C11 67°, 1.88

## C=CO[C@H](/C=C/P(C)C)[N+](=O)[O-]

- 1: C1-C2-O3-C4 -3°; C2-O3-C4-C5 -172°; O3-C4-C5-C6 137°; C5-C6-P7-C8 122°; O3-C4-N10-O11 37°, 0.00
- 2: C1-C2-O3-C4 -3°; C2-O3-C4-C5 -171°; O3-C4-C5-C6 140°; C5-C6-P7-C8 -124°; O3-C4-N10-O11 -148°, 0.47
- 3: C1-C2-O3-C4 -4°; C2-O3-C4-C5 -170°; O3-C4-C5-C6 0°; C5-C6-P7-C8 -134°; O3-C4-N10-O11 -156°, 0.47
- 4: C1-C2-O3-C4 -172°; C2-O3-C4-C5 -166°; O3-C4-C5-C6 4°; C5-C6-P7-C8 -131°; O3-C4-N10-O11 -168°, 1.92

## C=CO[C@H](/C=C\P(C)C)c1ccc(OC)cc1

- 1: C1-C2-O3-C4 -2°; C2-O3-C4-C5 -75°; O3-C4-C5-C6 144°; C5-C6-P7-C8 -150°; O3-C4-C10-C11 -137°, 0.00
- 2: C1-C2-O3-C4 1°; C2-O3-C4-C5 -73°; O3-C4-C5-C6 162°; C5-C6-P7-C8 -158°; O3-C4-C10-C11 -117°, 0.26
- 3: C1-C2-O3-C4 -2°; C2-O3-C4-C5 -78°; O3-C4-C5-C6 136°; C5-C6-P7-C8 -166°; O3-C4-C10-C11 -40°, 0.93
- 4: C1-C2-O3-C4 161°; C2-O3-C4-C5 -76°; O3-C4-C5-C6 117°; C5-C6-P7-C8 -127°; O3-C4-C10-C11 -170°, 1.86
- 5: C1-C2-O3-C4 169°; C2-O3-C4-C5 -72°; O3-C4-C5-C6 130°; C5-C6-P7-C8 -167°; O3-C4-C10-C11 143°, 2.08